**Computed electron affinities of radicals (gas phase, 298.15 K, from a machine-learned potential, ±0.02 eV)**

radical: anion | electron affinity (eV)
C[Si](C)(C)C=CB([O])O: C[Si](C)(C)C=CB([O-])O | 3.258